**Conformers (calculated, gas phase, atoms numbered as in the SMILES, hydrogens last, from a machine-learned potential, ±0.1 kcal/mol)**

C=C(C)CC(=O)OC(=O)COC(C)=O:

| conformer | shape | relative energy (kcal/mol) |
| --- | --- | --- |
| 1 | C1-C2-C4-C5 -115°; C2-C4-C5-O6 -128°; C4-C5-O7-C8 51°; C5-O7-C8-O9 16°; O7-C8-C10-O11 -170° | 0.00 |
| 2 | C1-C2-C4-C5 106°; C2-C4-C5-O6 -97°; C4-C5-O7-C8 -161°; C5-O7-C8-O9 -153°; O7-C8-C10-O11 149° | 1.18 |
| 3 | C1-C2-C4-C5 117°; C2-C4-C5-O6 -21°; C4-C5-O7-C8 39°; C5-O7-C8-O9 17°; O7-C8-C10-O11 165° | 1.34 |
| 4 | C1-C2-C4-C5 -114°; C2-C4-C5-O6 6°; C4-C5-O7-C8 172°; C5-O7-C8-O9 157°; O7-C8-C10-O11 -160° | 1.41 |
| 5 | C1-C2-C4-C5 114°; C2-C4-C5-O6 -9°; C4-C5-O7-C8 147°; C5-O7-C8-O9 -26°; O7-C8-C10-O11 171° | 1.68 |

CN[C@H]1CCC[C@H]1CO[C@H]1CCC[C@@H]([C@H](N)C(F)(F)F)N1:

| conformer | shape | relative energy (kcal/mol) |
| --- | --- | --- |
| 1 | C1-N2-C3-C4 168°; C6-C7-C8-O9 48°; C7-C8-O9-C10 -156°; C8-O9-C10-C11 168°; C13-C14-C15-N16 49°; hydrogen bond N16-H···O9 2.03 Å | 0.00 |
| 2 | C1-N2-C3-C4 -44°; C6-C7-C8-O9 -175°; C7-C8-O9-C10 63°; C8-O9-C10-C11 135°; C13-C14-C15-N16 59°; O9 on C10 equatorial; C15 on C14 equatorial | 0.86 |
| 3 | C1-N2-C3-C4 173°; C6-C7-C8-O9 -96°; C7-C8-O9-C10 73°; C8-O9-C10-C11 150°; C13-C14-C15-N16 66°; O9 on C10 equatorial; C15 on C14 equatorial | 0.96 |
| 4 | C1-N2-C3-C4 64°; C6-C7-C8-O9 166°; C7-C8-O9-C10 82°; C8-O9-C10-C11 168°; C13-C14-C15-N16 -58°; hydrogen bond N2-H···O9 2.20 Å; hydrogen bond N21-H···N2 2.18 Å | 1.89 |
| 5 | C1-N2-C3-C4 68°; C6-C7-C8-O9 -58°; C7-C8-O9-C10 179°; C8-O9-C10-C11 82°; C13-C14-C15-N16 170° | 4.42 |

CN[C@H]1CCC[C@H]1CO[C@@H]1CCC[C@H]([C@H](N)C(F)(F)F)N1:

| conformer | shape | relative energy (kcal/mol) |
| --- | --- | --- |
| 1 | C1-N2-C3-C4 72°; C6-C7-C8-O9 -66°; C7-C8-O9-C10 164°; C8-O9-C10-C11 -174°; C13-C14-C15-N16 176°; O9 on C10 equatorial; C15 on C14 equatorial | 0.00 |
| 2 | C1-N2-C3-C4 66°; C6-C7-C8-O9 65°; C7-C8-O9-C10 -168°; C8-O9-C10-C11 -68°; C13-C14-C15-N16 -67° | 2.54 |
| 3 | C1-N2-C3-C4 71°; C6-C7-C8-O9 -49°; C7-C8-O9-C10 -69°; C8-O9-C10-C11 -78°; C13-C14-C15-N16 -71°; O9 on C10 equatorial; C15 on C14 equatorial | 2.91 |

CN[C@H]1CCC[C@H]1CO[C@@H]1CCC[C@H]([C@@H](N)C(F)(F)F)N1:

| conformer | shape | relative energy (kcal/mol) |
| --- | --- | --- |
| 1 | C1-N2-C3-C4 75°; C6-C7-C8-O9 -168°; C7-C8-O9-C10 -85°; C8-O9-C10-C11 -130°; C13-C14-C15-N16 -57°; O9 on C10 equatorial; C15 on C14 equatorial | 0.00 |
| 2 | C1-N2-C3-C4 72°; C6-C7-C8-O9 178°; C7-C8-O9-C10 -160°; C8-O9-C10-C11 -169°; C13-C14-C15-N16 40° | 1.21 |
| 3 | C1-N2-C3-C4 72°; C6-C7-C8-O9 -58°; C7-C8-O9-C10 -74°; C8-O9-C10-C11 -153°; C13-C14-C15-N16 63°; O9 on C10 equatorial; C15 on C14 equatorial | 1.41 |
| 4 | C1-N2-C3-C4 71°; C6-C7-C8-O9 -67°; C7-C8-O9-C10 180°; C8-O9-C10-C11 -167°; C13-C14-C15-N16 -69°; O9 on C10 equatorial; C15 on C14 equatorial | 1.64 |
| 5 | C1-N2-C3-C4 156°; C6-C7-C8-O9 32°; C7-C8-O9-C10 71°; C8-O9-C10-C11 -171°; C13-C14-C15-N16 179°; O9 on C10 equatorial; C15 on C14 equatorial; hydrogen bond N2-H···N21 2.22 Å | 3.21 |

CC(=O)c1ccc(B(O)O)cc1:

| conformer | shape | relative energy (kcal/mol) |
| --- | --- | --- |
| 1 | C1-C2-C4-C5 -1°; C6-C7-B8-O9 -1°; C7-B8-O9-H18 -180°; C7-B8-O10-H19 0° | 0.00 |
| 2 | C1-C2-C4-C5 -1°; C6-C7-B8-O9 0°; C7-B8-O9-H18 -180°; C7-B8-O10-H19 -180° | 1.90 |
| 3 | C1-C2-C4-C5 -2°; C6-C7-B8-O9 1°; C7-B8-O9-H18 1°; C7-B8-O10-H19 0° | 3.36 |

CC(=O)c1ccc2cc(CO)oc2c1:

| conformer | shape | relative energy (kcal/mol) |
| --- | --- | --- |
| 1 | C1-C2-C4-C5 1°; C8-C9-C10-O11 -113°; C9-C10-O11-H23 -59° | 0.00 |
| 2 | C1-C2-C4-C5 -180°; C8-C9-C10-O11 -114°; C9-C10-O11-H23 -59° | 0.14 |
| 3 | C1-C2-C4-C5 0°; C8-C9-C10-O11 0°; C9-C10-O11-H23 180° | 0.94 |
| 4 | C1-C2-C4-C5 -180°; C8-C9-C10-O11 1°; C9-C10-O11-H23 -178° | 1.11 |